Calculated electron affinities of radicals (isolated molecules, 298.15 K, machine-learned potential, ±0.5 kcal/mol)

radical: anion | electron affinity (kcal/mol)
[C]#CSC1CCCO1: [C-]#CSC1CCCO1 | 66.7